Conformers, computed (isolated molecules, atoms numbered as in the SMILES, hydrogens last, from a machine-learned potential, ±0.1 kcal/mol):

CN[C@@]12CCC[C@@H](OC)[C@@H]1[C@H](C#N)CN(P(C)C)C2

conformer	shape	energy above the lowest (kcal/mol)
1	C1-N2-C3-C4 50°; C6-C7-O8-C9 -92°; C14-N15-P16-C17 61°; N2 on C3 equatorial; C19 on C3 axial; O8 on C7 equatorial; C11 on C10 equatorial; N2 on C3 axial; C4 on C3 equatorial; C7 on C10 axial; C12 on C11 equatorial; P16 on N15 equatorial	0.00
2	C1-N2-C3-C4 48°; C6-C7-O8-C9 -92°; C14-N15-P16-C17 -101°; N2 on C3 equatorial; C19 on C3 axial; O8 on C7 equatorial; C11 on C10 equatorial; N2 on C3 axial; C4 on C3 equatorial; C7 on C10 axial; C12 on C11 equatorial; P16 on N15 equatorial	0.04
3	C1-N2-C3-C4 48°; C6-C7-O8-C9 55°; C14-N15-P16-C17 -103°; N2 on C3 equatorial; C19 on C3 axial; O8 on C7 equatorial; C11 on C10 equatorial; N2 on C3 axial; C4 on C3 equatorial; C7 on C10 axial; C12 on C11 equatorial; P16 on N15 equatorial	1.33
4	C1-N2-C3-C4 55°; C6-C7-O8-C9 -77°; C14-N15-P16-C17 -100°	2.72
5	C1-N2-C3-C4 49°; C6-C7-O8-C9 -90°; C14-N15-P16-C17 166°; N2 on C3 equatorial; C19 on C3 axial; O8 on C7 equatorial; C11 on C10 equatorial; N2 on C3 axial; C4 on C3 equatorial; C7 on C10 axial; C12 on C11 equatorial; P16 on N15 equatorial	3.02

CN[C@@]12CCC[C@@H](OC)[C@H]1[C@@H](C#N)CN(P(C)C)C2

conformer	shape	energy above the lowest (kcal/mol)
1	C1-N2-C3-C4 46°; C6-C7-O8-C9 -93°; C14-N15-P16-C17 -59°; hydrogen bond N2-H···O8 2.00 Å	0.00
2	C1-N2-C3-C4 46°; C6-C7-O8-C9 -93°; C14-N15-P16-C17 -173°; hydrogen bond N2-H···O8 2.00 Å	3.23
3	C1-N2-C3-C4 53°; C6-C7-O8-C9 -89°; C14-N15-P16-C17 43°; hydrogen bond N2-H···O8 2.09 Å	4.39
4	C1-N2-C3-C4 101°; C6-C7-O8-C9 -87°; C14-N15-P16-C17 -57°; hydrogen bond N2-H···O8 2.13 Å	5.01
5	C1-N2-C3-C4 54°; C6-C7-O8-C9 -90°; C14-N15-P16-C17 -72°; hydrogen bond N2-H···O8 2.08 Å	7.61